## Bonds broken and formed, calculated (gas phase, 298.15 K, bond dissociation enthalpies in kcal/mol, ±0.5 kcal/mol)

Cc1ccccc1Br + C → Cc1ccccc1C + Br: ΔH -3.0 kcal/mol
  broken: C-Br in Cc1ccccc1Br 82.7, C-H in C 104.7
  formed: C-C in Cc1ccccc1C 103.2, Br-H in Br 87.2

Cc1ccccc1C=O + N → CN + O=Cc1ccccc1: ΔH 12.8 kcal/mol
  broken: C-C in Cc1ccccc1C=O 103.2, N-H in N 107.2
  formed: C-N in CN 84.2, C-H in O=Cc1ccccc1 113.4

Cc1ccccc1CO + C → CCO + Cc1ccccc1: ΔH 4.3 kcal/mol
  broken: C-C in Cc1ccccc1CO 99.0, C-H in C 104.7
  formed: C-C in CCO 87.0, C-H in Cc1ccccc1 112.4

Cc1ccccc1Cl + ClCl → Clc1ccccc1Cl + CCl: ΔH -16.4 kcal/mol
  broken: C-C in Cc1ccccc1Cl 105.8, Cl-Cl in ClCl 57.8
  formed: C-Cl in Clc1ccccc1Cl 96.4, C-Cl in CCl 83.6

Cc1ccccc1F + N → Cc1ccccc1N + F: ΔH -6.5 kcal/mol
  broken: C-F in Cc1ccccc1F 126.9, N-H in N 107.2
  formed: C-N in Cc1ccccc1N 104.3, F-H in F 136.3

Cc1ccccc1S + ClCl → Sc1ccccc1Cl + CCl: ΔH -19.2 kcal/mol
  broken: C-C in Cc1ccccc1S 103.6, Cl-Cl in ClCl 57.8
  formed: C-Cl in Sc1ccccc1Cl 97.0, C-Cl in CCl 83.6